Bond strengths (computed, gas phase, 298.15 K, some bonds left out, from a machine-learned potential, ±0.5 kcal/mol)

**N#CCOC(=O)C(N)S**

{"bond": "C-C", "radicals_formed": "[C]#N + [CH2]OC(=O)C(N)S", "bond_dissociation_enthalpy_kcal_per_mol": 115.0}
{"bond": "C-O", "radicals_formed": "N#CC[O] + NC(S)[C]=O", "bond_dissociation_enthalpy_kcal_per_mol": 100.7}
{"bond": "C-C", "radicals_formed": "N#CCO[C]=O + N[CH]S", "bond_dissociation_enthalpy_kcal_per_mol": 84.5}
{"bond": "C-N", "radicals_formed": "N#CCOC(=O)[CH]S + [NH2] (amino radical)", "bond_dissociation_enthalpy_kcal_per_mol": 71.9}
{"bond": "C-H", "radicals_formed": "N#C[CH]OC(=O)C(N)S + [H] (hydrogen atom)", "bond_dissociation_enthalpy_kcal_per_mol": 91.1}
{"bond": "C-H", "radicals_formed": "N#CCOC(=O)[C](N)S + [H] (hydrogen atom)", "bond_dissociation_enthalpy_kcal_per_mol": 78.2}
{"bond": "N-H", "radicals_formed": "N#CCOC(=O)C([NH])S + [H] (hydrogen atom)", "bond_dissociation_enthalpy_kcal_per_mol": 102.2}
{"bond": "S-H", "radicals_formed": "N#CCOC(=O)C(N)[S] + [H] (hydrogen atom)", "bond_dissociation_enthalpy_kcal_per_mol": 88.6}

**NC(Br)C(=O)OCF**

{"bond": "C-N", "radicals_formed": "[NH2] (amino radical) + O=C([CH]Br)OCF", "bond_dissociation_enthalpy_kcal_per_mol": 84.9}
{"bond": "C-Br", "radicals_formed": "N[CH]C(=O)OCF + [Br] (bromine atom)", "bond_dissociation_enthalpy_kcal_per_mol": 51.8}
{"bond": "C-C", "radicals_formed": "N[CH]Br + O=[C]OCF", "bond_dissociation_enthalpy_kcal_per_mol": 88.2}
{"bond": "C-O", "radicals_formed": "NC(Br)[C]=O + [O]CF", "bond_dissociation_enthalpy_kcal_per_mol": 95.5}
{"bond": "C-O", "radicals_formed": "NC(Br)C([O])=O + [CH2]F", "bond_dissociation_enthalpy_kcal_per_mol": 96.6}
{"bond": "C-F", "radicals_formed": "[CH2]OC(=O)C(N)Br + [F] (fluorine atom)", "bond_dissociation_enthalpy_kcal_per_mol": 114.8}
{"bond": "N-H", "radicals_formed": "[NH]C(Br)C(=O)OCF + [H] (hydrogen atom)", "bond_dissociation_enthalpy_kcal_per_mol": 105.0}
{"bond": "C-H", "radicals_formed": "N[C](Br)C(=O)OCF + [H] (hydrogen atom)", "bond_dissociation_enthalpy_kcal_per_mol": 85.1}
{"bond": "C-H", "radicals_formed": "NC(Br)C(=O)O[CH]F + [H] (hydrogen atom)", "bond_dissociation_enthalpy_kcal_per_mol": 102.1}

**NC(Br)C(=O)OCO**

{"bond": "C-N", "radicals_formed": "[NH2] (amino radical) + O=C([CH]Br)OCO", "bond_dissociation_enthalpy_kcal_per_mol": 85.1}
{"bond": "C-Br", "radicals_formed": "N[CH]C(=O)OCO + [Br] (bromine atom)", "bond_dissociation_enthalpy_kcal_per_mol": 52.5}
{"bond": "C-C", "radicals_formed": "N[CH]Br + O=[C]OCO", "bond_dissociation_enthalpy_kcal_per_mol": 89.4}
{"bond": "C-O", "radicals_formed": "NC(Br)[C]=O + [O]CO", "bond_dissociation_enthalpy_kcal_per_mol": 100.5}
{"bond": "C-O", "radicals_formed": "NC(Br)C([O])=O + [CH2]O", "bond_dissociation_enthalpy_kcal_per_mol": 96.2}
{"bond": "C-O", "radicals_formed": "[CH2]OC(=O)C(N)Br + [OH] (hydroxyl radical)", "bond_dissociation_enthalpy_kcal_per_mol": 100.9}
{"bond": "N-H", "radicals_formed": "[NH]C(Br)C(=O)OCO + [H] (hydrogen atom)", "bond_dissociation_enthalpy_kcal_per_mol": 104.8}
{"bond": "C-H", "radicals_formed": "N[C](Br)C(=O)OCO + [H] (hydrogen atom)", "bond_dissociation_enthalpy_kcal_per_mol": 85.6}
{"bond": "C-H", "radicals_formed": "NC(Br)C(=O)O[CH]O + [H] (hydrogen atom)", "bond_dissociation_enthalpy_kcal_per_mol": 98.7}
{"bond": "O-H", "radicals_formed": "NC(Br)C(=O)OC[O] + [H] (hydrogen atom)", "bond_dissociation_enthalpy_kcal_per_mol": 107.6}